Bond lengths and angles, calculated (gas phase, atoms numbered as in the SMILES, hydrogens last):

NC[C@H](Cl)CC=O:

bond: length (Å)
- N1-C2: 1.457
- C2-C3: 1.519
- C3-Cl4: 1.803
- C3-C5: 1.515
- C5-C6: 1.502
- C6=O7: 1.208

angle: value (degrees)
- N1-C2-C3: 111.0
- C2-C3-Cl4: 108.8
- C2-C3-C5: 113.8
- Cl4-C3-C5: 108.5
- C3-C5-C6: 113.2
- C5-C6-O7: 124.7

C=C[C@H](OC(=O)CBr)C(F)(F)F:

bond: length (Å)
- C1=C2: 1.329
- C2-C3: 1.497
- C3-O4: 1.421
- O4-C5: 1.351
- C5=O6: 1.198
- C5-C7: 1.502
- C7-Br8: 1.939
- C3-C9: 1.522
- C9-F10: 1.334
- C9-F11: 1.330
- C9-F12: 1.336

angle: value (degrees)
- C1-C2-C3: 123.9
- C2-C3-O4: 111.2
- C2-C3-C9: 112.0
- O4-C3-C9: 106.4
- C3-O4-C5: 116.6
- O4-C5-O6: 125.1
- O4-C5-C7: 110.2
- O6-C5-C7: 124.7
- C5-C7-Br8: 109.1
- C3-C9-F10: 110.8
- C3-C9-F11: 112.5
- C3-C9-F12: 109.8
- F10-C9-F11: 107.7
- F10-C9-F12: 107.9

CC(=O)OC(=N)CS:

bond: length (Å)
- C1-C2: 1.497
- C2=O3: 1.200
- C2-O4: 1.363
- O4-C5: 1.397
- C5=N6: 1.257
- C5-C7: 1.494
- C7-S8: 1.816

angle: value (degrees)
- C1-C2-O3: 125.6
- C1-C2-O4: 109.6
- O3-C2-O4: 124.8
- C2-O4-C5: 122.6
- O4-C5-N6: 128.8
- O4-C5-C7: 108.9
- N6-C5-C7: 122.3
- C5-C7-S8: 111.6